Conformers (computed, isolated molecules, atoms numbered as in the SMILES, hydrogens last, from a machine-learned potential, ±0.1 kcal/mol)

CC(=O)[C@H]1CC[C@@H](C)[C@H]2CCCC[C@]2(O)C1:

conformer	shape	ΔE (kcal/mol)
1	C1-C2-C4-C5 59°; C13-C14-O15-H38 -72°; C7 on C9 equatorial; O15 on C14 axial; C16 on C14 equatorial; hydrogen bond O15-H···O3 2.00 Å	0.00
2	C1-C2-C4-C5 74°; C13-C14-O15-H38 -78°; C7 on C9 equatorial; O15 on C14 axial; C16 on C14 equatorial; hydrogen bond O15-H···O3 1.91 Å	0.06
3	C1-C2-C4-C5 31°; C13-C14-O15-H38 -61°; C7 on C9 equatorial; O15 on C14 axial; C16 on C14 equatorial; hydrogen bond O15-H···O3 2.05 Å	3.87
4	C1-C2-C4-C5 52°; C13-C14-O15-H38 -95°; hydrogen bond O15-H···O3 1.94 Å	4.87
5	C1-C2-C4-C5 -179°; C13-C14-O15-H38 60°; C7 on C9 equatorial; O15 on C14 axial; C16 on C14 equatorial	5.37

CC(=O)[C@H]1CC[C@@H](C)[C@H]2CCCC[C@@]2(O)C1:

conformer	shape	ΔE (kcal/mol)
1	C1-C2-C4-C5 53°; C13-C14-O15-H38 60°	0.00
2	C1-C2-C4-C5 152°; C13-C14-O15-H38 -64°	0.31
3	C1-C2-C4-C5 65°; C13-C14-O15-H38 -60°	0.63
4	C1-C2-C4-C5 85°; C13-C14-O15-H38 57°	0.78
5	C1-C2-C4-C5 152°; C13-C14-O15-H38 -157°	0.99